Relaxed molecules: computed positions (pm); atoms in the order of the SMILES, hydrogens last

# C[S@](=O)[C@H](N)Cc1ccco1

Bonds of each atom but hydrogen, with their lengths:
C1: S2 179.6, H12 108.7, H13 108.7, H14 108.9
S2: C1 179.6, O3 149.0, C4 186.3
O3: S2 149.0
C4: S2 186.3, N5 143.1, C6 152.2, H15 109.2
N5: C4 143.1, H16 101.6, H17 101.2
C6: C4 152.2, C7 148.5, H18 109.1, H19 109.2
C7: C6 148.5, C8 135.8, O11 136.2
C8: C7 135.8, C9 143.3, H20 107.6
C9: C8 143.3, C10 135.3, H21 107.6
C10: C9 135.3, O11 136.2, H22 107.4
O11: C7 136.2, C10 136.2

{"atoms": ["C", "S", "O", "C", "N", "C", "C", "C", "C", "C", "O", "H", "H", "H", "H", "H", "H", "H", "H", "H", "H", "H"],
 "positions": [[191.4, -39.3, -127.5], [125.1, -136.3, 8.4], [165.3, -277.2, -18.6], [-54.4, -135.1, -41.3], [-78.8, -215.9, -156.8], [-111.3, 5.2, -57.1], [-81.3, 93.7, 58.3], [-19.2, 213.8, 70.6], [-20.7, 246.0, 210.2], [-83.3, 142.9, 271.6], [-121.4, 49.0, 180.6], [299.3, -51.5, -122.4], [165.3, 65.4, -114.3], [155.1, -78.5, -222.4], [-99.5, -183.4, 45.6], [-27.7, -303.2, -147.8], [-46.6, -170.2, -241.1], [-71.6, 51.5, -147.6], [-219.2, -4.7, -70.9], [22.0, 272.3, -9.7], [19.6, 333.6, 257.9], [-108.1, 121.7, 373.9]]}

# CS[C@H](O)/C=C\C(=O)[S@@](C)=O

Bonds of each atom but hydrogen, with their lengths:
C1: S2 179.9, H12 108.7, H13 108.8, H14 108.8
S2: C1 179.9, C3 183.8
C3: S2 183.8, O4 138.3, C5 149.5, H15 109.0
O4: C3 138.3, H16 97.1
C5: C3 149.5, C6 135.0, H17 108.4
C6: C5 135.0, C7 145.4, H18 108.2
C7: C6 145.4, O8 121.5, S9 185.6
O8: C7 121.5
S9: C7 185.6, C10 180.3, O11 148.0
C10: S9 180.3, H19 108.8, H20 108.8, H21 108.6
O11: S9 148.0

{"atoms": ["C", "S", "C", "O", "C", "C", "C", "O", "S", "C", "O", "H", "H", "H", "H", "H", "H", "H", "H", "H", "H"],
 "positions": [[-240.1, 11.3, 155.9], [-253.9, -166.5, 132.4], [-87.0, -206.2, 66.4], [18.2, -187.2, 154.1], [-80.4, -138.6, -66.8], [-23.3, -22.5, -105.3], [54.2, 69.6, -23.8], [76.9, 68.6, 95.6], [122.5, 214.2, -117.9], [292.5, 158.8, -94.9], [89.5, 198.8, -261.3], [-333.4, 42.5, 202.2], [-157.5, 35.3, 222.6], [-228.5, 63.5, 61.1], [-95.0, -313.5, 49.2], [40.6, -92.8, 156.5], [-135.9, -191.9, -143.1], [-32.9, 8.2, -208.6], [305.2, 63.6, -146.0], [312.5, 150.3, 11.7], [355.8, 234.7, -140.0]]}

# Cc1ccc(C(=O)CC(=O)c2cccs2)cc1

Bonds of each atom but hydrogen, with their lengths:
C1: C2 150.2, H18 108.7, H19 108.9, H20 109.0
C2: C1 150.2, C3 139.2, C17 139.9
C3: C2 139.2, C4 139.1, H21 108.3
C4: C3 139.1, C5 139.5, H22 108.1
C5: C4 139.5, C6 148.6, C16 139.9
C6: C5 148.6, O7 121.5, C8 152.5
O7: C6 121.5
C8: C6 152.5, C9 152.2, H23 108.8, H24 108.7
C9: C8 152.2, O10 121.7, C11 146.3
O10: C9 121.7
C11: C9 146.3, C12 137.7, S15 172.0
C12: C11 137.7, C13 141.3, H25 108.0
C13: C12 141.3, C14 136.9, H26 108.0
C14: C13 136.9, S15 170.5, H27 107.8
S15: C11 172.0, C14 170.5
C16: C5 139.9, C17 138.3, H28 108.2
C17: C2 139.9, C16 138.3, H29 108.2

{"atoms": ["C", "C", "C", "C", "C", "C", "O", "C", "C", "O", "C", "C", "C", "C", "S", "C", "C", "H", "H", "H", "H", "H", "H", "H", "H", "H", "H", "H", "H"],
 "positions": [[-395.4, 122.5, -248.9], [-264.2, 120.7, -175.9], [-259.0, 103.4, -37.9], [-137.4, 100.1, 29.5], [-18.0, 114.2, -41.3], [114.9, 111.1, 25.0], [217.7, 124.2, -38.4], [120.9, 90.7, 176.0], [82.6, -50.2, 219.1], [-19.2, -71.3, 282.4], [173.3, -158.8, 181.9], [292.1, -153.2, 112.4], [350.5, -280.8, 95.6], [275.1, -379.9, 152.6], [133.5, -320.1, 226.4], [-22.5, 131.6, -180.0], [-144.0, 135.0, -246.0], [-478.7, 132.3, -179.8], [-399.4, 205.0, -319.8], [-409.1, 30.2, -305.3], [-351.1, 92.1, 17.9], [-136.8, 84.9, 136.5], [223.3, 111.7, 206.1], [53.1, 159.0, 226.6], [333.7, -61.3, 73.8], [443.6, -298.7, 43.9], [296.2, -485.6, 154.6], [70.7, 142.5, -233.8], [-146.5, 148.9, -353.3]]}

# C=CCC(=O)C(=O)C[Si](C)(C)C

Bonds of each atom but hydrogen, with their lengths:
C1: C2 133.3, H13 108.0, H14 108.3
C2: C1 133.3, C3 150.2, H15 108.3
C3: C2 150.2, C4 151.2, H16 109.0, H17 108.8
C4: C3 151.2, O5 120.9, C6 154.2
O5: C4 120.9
C6: C4 154.2, O7 121.7, C8 148.0
O7: C6 121.7
C8: C6 148.0, Si9 190.4, H18 108.9, H19 108.9
Si9: C8 190.4, C10 186.2, C11 186.4, C12 186.4
C10: Si9 186.2, H20 109.1, H21 109.2, H22 109.1
C11: Si9 186.4, H23 109.1, H24 109.1, H25 108.9
C12: Si9 186.4, H26 109.2, H27 109.0, H28 109.1

{"atoms": ["C", "C", "C", "C", "O", "C", "O", "C", "Si", "C", "C", "C", "H", "H", "H", "H", "H", "H", "H", "H", "H", "H", "H", "H", "H", "H", "H", "H"],
 "positions": [[-260.6, 219.1, -142.0], [-129.7, 208.6, -164.9], [-71.4, 120.1, -271.4], [-8.1, -2.7, -210.0], [-49.4, -115.0, -227.6], [115.0, 21.4, -120.4], [166.3, 131.7, -121.8], [159.3, -91.5, -35.6], [68.1, -91.4, 131.5], [112.7, 65.2, 221.9], [126.2, -241.7, 225.2], [-115.8, -99.6, 102.3], [-298.8, 283.6, -64.2], [-332.6, 164.0, -201.2], [-59.1, 264.0, -104.3], [5.8, 174.6, -325.8], [-148.4, 86.1, -340.3], [137.9, -186.5, -84.4], [265.8, -81.2, -15.1], [220.0, 71.1, 240.5], [61.5, 70.2, 318.2], [84.4, 153.2, 164.0], [234.3, -239.7, 240.0], [79.2, -246.1, 323.6], [101.2, -333.4, 172.0], [-153.0, -9.9, 52.4], [-142.1, -185.2, 40.2], [-168.7, -108.9, 197.3]]}

# COC[C@H](Cl)CCS(C)(=O)=O

Bonds of each atom but hydrogen, with their lengths:
C1: O2 141.0, H12 108.5, H13 109.4, H14 109.4
O2: C1 141.0, C3 140.9
C3: O2 140.9, C4 151.5, H15 109.5, H16 109.7
C4: C3 151.5, Cl5 179.3, C6 151.8, H17 108.5
Cl5: C4 179.3
C6: C4 151.8, C7 152.3, H18 109.0, H19 109.1
C7: C6 152.3, S8 177.8, H20 109.2, H21 108.9
S8: C7 177.8, C9 176.8, O10 143.5, O11 143.4
C9: S8 176.8, H22 108.7, H23 108.7, H24 108.6
O10: S8 143.5
O11: S8 143.4

{"atoms": ["C", "O", "C", "C", "Cl", "C", "C", "S", "C", "O", "O", "H", "H", "H", "H", "H", "H", "H", "H", "H", "H", "H", "H", "H"],
 "positions": [[-264.0, 216.2, -92.7], [-164.9, 126.7, -47.3], [-102.3, 173.9, 69.8], [-6.1, 66.3, 115.9], [67.7, 122.0, 269.5], [102.4, 40.0, 13.1], [194.9, -76.6, 45.4], [122.5, -238.4, 31.7], [68.9, -248.9, -136.5], [5.6, -244.1, 114.8], [228.1, -333.6, 50.1], [-307.3, 173.6, -182.6], [-342.4, 229.3, -17.5], [-221.0, 314.1, -116.0], [-176.2, 193.2, 148.2], [-48.1, 267.2, 50.1], [-60.4, -24.6, 139.7], [163.4, 129.9, 3.7], [53.3, 25.0, -83.2], [230.0, -72.8, 148.7], [282.1, -77.8, -19.9], [31.6, -350.4, -148.0], [153.5, -232.4, -202.7], [-11.0, -177.5, -154.3]]}

# Cc1ccc(/C=C\C=C/C(F)(F)F)cc1

Bonds of each atom but hydrogen, with their lengths:
C1: C2 150.2, H16 108.8, H17 109.0, H18 108.9
C2: C1 150.2, C3 139.6, C15 139.4
C3: C2 139.6, C4 138.8, H19 108.2
C4: C3 138.8, C5 139.8, H20 108.2
C5: C4 139.8, C6 146.8, C14 139.8
C6: C5 146.8, C7 134.8, H21 108.4
C7: C6 134.8, C8 145.2, H22 108.1
C8: C7 145.2, C9 134.1, H23 108.2
C9: C8 134.1, C10 149.4, H24 107.9
C10: C9 149.4, F11 134.3, F12 133.7, F13 134.2
F11: C10 134.3
F12: C10 133.7
F13: C10 134.2
C14: C5 139.8, C15 138.8, H25 108.2
C15: C2 139.4, C14 138.8, H26 108.2

{"atoms": ["C", "C", "C", "C", "C", "C", "C", "C", "C", "C", "F", "F", "F", "C", "C", "H", "H", "H", "H", "H", "H", "H", "H", "H", "H", "H"],
 "positions": [[-274.7, -335.6, -131.1], [-214.8, -209.2, -76.3], [-112.2, -143.7, -144.6], [-54.8, -28.0, -93.8], [-98.1, 26.1, 27.6], [-40.5, 148.6, 84.4], [89.7, 183.3, 87.9], [199.1, 97.8, 45.4], [327.8, 134.1, 35.8], [377.8, 272.3, 62.9], [363.1, 308.3, 191.4], [508.1, 281.6, 34.3], [314.7, 365.5, -10.1], [-203.1, -37.7, 94.2], [-259.5, -154.0, 43.6], [-367.5, -360.4, -80.0], [-206.2, -419.5, -118.8], [-295.8, -325.8, -237.5], [-78.0, -183.0, -239.4], [21.9, 23.1, -150.5], [-111.3, 217.3, 129.3], [115.2, 279.4, 130.3], [174.9, -5.2, 22.8], [404.0, 63.1, 7.7], [-239.8, 3.8, 187.1], [-340.1, -202.1, 97.5]]}